## Reaction enthalpies from bond strengths, calculated (isolated molecules, 298.15 K, bond dissociation enthalpies in kcal/mol, ±0.5 kcal/mol)

CC#CCC(N)C=O + Cl (hydrogen chloride) -> CC#CCCl + NCC=O; broken C-C in CC#CCC(N)C=O 54.1, Cl-H in Cl (hydrogen chloride) 103.0; formed C-Cl in CC#CCCl 70.1, C-H in NCC=O 74.9; ΔH 157.1 - 145.0 = 12.1 kcal/mol